**Reaction enthalpies from bond strengths, computed (isolated molecules, 298.15 K, bond dissociation enthalpies in kJ/mol, ±1.7 kJ/mol)**

CCCO[SiH3] + [H][H] (hydrogen) → CCO[SiH3] + C (methane): ΔH -53 kJ/mol
  broken: C-C in CCCO[SiH3] 380, H-H in [H][H] (hydrogen) 435
  formed: C-H in CCO[SiH3] 430, C-H in C (methane) 438